Calculated reaction enthalpies from bond strengths (isolated molecules, 298.15 K, bond dissociation enthalpies in kJ/mol, machine-learned potential, ±3 kJ/mol):

C=CC(=O)OCCc1ccccc1 + CCl (chloromethane) -> C (methane) + C=CC(=O)OCCc1ccc(Cl)cc1: ΔH -22.2 kJ/mol
  broken: H-C in C=CC(=O)OCCc1ccccc1 472.4, C-Cl in CCl (chloromethane) 349.7
  formed: H-C in C (methane) 438.0, C-Cl in C=CC(=O)OCCc1ccc(Cl)cc1 406.3

COC(=O)c1ccc2cc(C(C)C)oc2c1 + OO (hydrogen peroxide) -> CC(C)O (2-propanol) + COC(=O)c1ccc2cc(O)oc2c1: ΔH -225.0 kJ/mol
  broken: C-C in COC(=O)c1ccc2cc(C(C)C)oc2c1 466.7, O-O in OO (hydrogen peroxide) 209.5
  formed: C-O in CC(C)O (2-propanol) 398.9, C-O in COC(=O)c1ccc2cc(O)oc2c1 502.3

Nc1ccc(C2C(=O)NC2Br)cc1 + OO (hydrogen peroxide) -> Nc1ccc(O)cc1 + O=C1NC(Br)C1O: ΔH -208.3 kJ/mol
  broken: C-C in Nc1ccc(C2C(=O)NC2Br)cc1 439.0, O-O in OO (hydrogen peroxide) 209.5
  formed: C-O in Nc1ccc(O)cc1 462.2, C-O in O=C1NC(Br)C1O 394.6

COC(=N)CCl + C (methane) -> COC (dimethyl ether) + N=CCCl: ΔH 98.8 kJ/mol
  broken: O-C in COC(=N)CCl 421.5, C-H in C (methane) 438.0
  formed: O-C in COC (dimethyl ether) 349.5, C-H in N=CCCl 411.2

COC(=O)CC(=O)c1cccc(C#N)c1 + N (ammonia) -> COC(=O)CC(=O)c1cccc(N)c1 + C#N (hydrogen cyanide): ΔH 35.8 kJ/mol
  broken: C-C in COC(=O)CC(=O)c1cccc(C#N)c1 554.0, N-H in N (ammonia) 448.6
  formed: C-N in COC(=O)CC(=O)c1cccc(N)c1 438.5, C-H in C#N (hydrogen cyanide) 528.3